Enthalpies of isomers of C7H14N2O, computed (gas phase, 298.15 K, ±0.2 kcal/mol):

| isomer | ΔH relative to the lowest isomer listed (kcal/mol) |
| --- | --- |
| C1CN[C@@H]2OCNC[C@@H]2C1 | 3.7 |
| C1CN[C@@H]2OCNC[C@H]2C1 | 0.0 |